Computed conformers (gas phase, atoms numbered as in the SMILES, hydrogens last, from a machine-learned potential, ±0.004 eV)

C=CO[C@H](/C=C\C(C)=O)CO

conformer,shape,ΔE (eV)
1,C1-C2-O3-C4 1°; C2-O3-C4-C5 -76°; O3-C4-C5-C6 159°; C5-C6-C7-C8 -167°; O3-C4-C10-O11 -59°,0.000
2,C1-C2-O3-C4 -2°; C2-O3-C4-C5 -155°; O3-C4-C5-C6 147°; C5-C6-C7-C8 -157°; O3-C4-C10-O11 178°; hydrogen bond O11-H···O9 1.93 Å,0.042
3,C1-C2-O3-C4 -1°; C2-O3-C4-C5 -156°; O3-C4-C5-C6 157°; C5-C6-C7-C8 -170°; O3-C4-C10-O11 58°,0.052
4,C1-C2-O3-C4 -165°; C2-O3-C4-C5 -159°; O3-C4-C5-C6 148°; C5-C6-C7-C8 -157°; O3-C4-C10-O11 176°; hydrogen bond O11-H···O9 1.94 Å,0.078

C=CO[C@H](/C=C/C(C)=O)[S@](C)=O

conformer,shape,ΔE (eV)
1,C1-C2-O3-C4 8°; C2-O3-C4-C5 -87°; O3-C4-C5-C6 1°; C5-C6-C7-C8 2°; O3-C4-S10-C11 -69°,0.000
2,C1-C2-O3-C4 179°; C2-O3-C4-C5 -162°; O3-C4-C5-C6 -5°; C5-C6-C7-C8 -2°; O3-C4-S10-C11 46°,0.011
3,C1-C2-O3-C4 2°; C2-O3-C4-C5 -75°; O3-C4-C5-C6 166°; C5-C6-C7-C8 -174°; O3-C4-S10-C11 -63°,0.029
4,C1-C2-O3-C4 1°; C2-O3-C4-C5 -77°; O3-C4-C5-C6 139°; C5-C6-C7-C8 -1°; O3-C4-S10-C11 -166°,0.041
5,C1-C2-O3-C4 11°; C2-O3-C4-C5 -87°; O3-C4-C5-C6 -6°; C5-C6-C7-C8 -2°; O3-C4-S10-C11 48°,0.050